## Enthalpies of isomers, computed (isolated molecules, 298.15 K, from a machine-learned potential, ±0.014 eV)

### C8H12O4S

isomer	ΔH relative to the lowest isomer listed (eV)
CC(=O)O[C@@H]1CC[C@@H]([S@](C)=O)C1=O	0.028
CC(=O)O[C@@H]1CC[C@H]([S@@](C)=O)C1=O	0.056
CC(=O)O[C@@H]1CC[C@@H]([S@@](C)=O)C1=O	0.041
CC(=O)O[C@@H]1CC[C@H]([S@](C)=O)C1=O	0.000

### C10H9BF2N4O2

isomer	ΔH relative to the lowest isomer listed (eV)
OB(O)c1cccc(/N=C\c2nncn2C(F)F)c1	0.273
OB(O)c1cccc(/N=C/c2nncn2C(F)F)c1	0.000

### C19H37NOSSi

isomer	ΔH relative to the lowest isomer listed (eV)
CO[C@@H]1C[C@@H]2CCCCC[C@H]2C[C@H]2CCS[C@@H]([Si](C)(C)C)[C@H]2N1	0.012
CO[C@@H]1C[C@H]2CCCCC[C@@H]2C[C@@H]2CCS[C@H]([Si](C)(C)C)[C@@H]2N1	0.000
CO[C@@H]1C[C@H]2CCCCC[C@H]2C[C@@H]2CCS[C@@H]([Si](C)(C)C)[C@@H]2N1	0.198
CO[C@@H]1C[C@H]2CCCCC[C@@H]2C[C@@H]2CCS[C@@H]([Si](C)(C)C)[C@@H]2N1	0.216

### C15H26N4O2S

isomer	ΔH relative to the lowest isomer listed (eV)
C[C@@H]1CC[C@@H]([C@@](C)(CN)c2ccc(S(N)(=O)=O)cc2CN)N1	0.000
C[C@@H]1CC[C@H]([C@](C)(CN)c2ccc(S(N)(=O)=O)cc2CN)N1	0.104
C[C@@H]1CC[C@@H]([C@](C)(CN)c2ccc(S(N)(=O)=O)cc2CN)N1	0.047
C[C@@H]1CC[C@H]([C@@](C)(CN)c2ccc(S(N)(=O)=O)cc2CN)N1	0.054

### C14H25F2N3O4S

isomer	ΔH relative to the lowest isomer listed (eV)
O=S(=O)(N[C@@H]1CCC[C@@H](C(F)(F)/C=N\O)C1)[C@@H]1CCCNCOC1	0.238
O=S(=O)(N[C@@H]1CCC[C@H](C(F)(F)/C=N/O)C1)[C@@H]1CCCNCOC1	0.030
O=S(=O)(N[C@@H]1CCC[C@@H](C(F)(F)/C=N/O)C1)[C@H]1CCCNCOC1	0.000
O=S(=O)(N[C@@H]1CCC[C@@H](C(F)(F)/C=N/O)C1)[C@@H]1CCCNCOC1	0.023

### C8H12O

isomer	ΔH relative to the lowest isomer listed (eV)
C(=C\[C@@H]1CO1)/C1CCC1	0.950
C#CC[C@@H](O)CC1CC1	0.981
C1C[C@@H]2[C@H]1CC[C@@H]1O[C@H]21	0.000